# Conformers (computed, gas phase, atoms numbered as in the SMILES, hydrogens last, ±0.4 kJ/mol)

## C#CN1CC[C@@H]([N+](=O)[O-])C1

conformer	shape	relative energy (kJ/mol)
1	C5-C6-N7-O8 42°	0.00
2	C5-C6-N7-O8 77°	3.78

18
C#CN1CC[C@@H]([N+](=O)[O-])C1 conformer 1, 0.00 kJ/mol
C 2.0718 -2.6481 1.0529
C 1.5634 -1.6412 0.6248
N 1.0197 -0.4999 0.1552
C 0.4104 -0.5260 -1.1765
C -0.1164 0.8961 -1.2913
C -0.5414 1.2624 0.1361
N -2.0314 1.1995 0.2951
O -2.6122 0.2581 -0.2231
O -2.5602 2.0781 0.9571
C 0.0909 0.1956 1.0467
H 2.5359 -3.5256 1.4253
H 1.1619 -0.7716 -1.9217
H -0.4056 -1.2528 -1.2282
H 0.6869 1.5658 -1.5906
H -0.9388 0.9906 -1.9943
H -0.2774 2.2734 0.4216
H 0.6256 0.6262 1.8885
H -0.6831 -0.4807 1.4223

18
C#CN1CC[C@@H]([N+](=O)[O-])C1 conformer 2, 3.78 kJ/mol
C -0.3928 3.5233 -0.1776
C -0.3672 2.3172 -0.2104
N -0.3296 0.9718 -0.2607
C -1.3029 0.2290 0.5370
C -0.8860 -1.2057 0.2603
C 0.6484 -1.1208 0.2363
N 1.1811 -2.0643 -0.8016
O 1.1105 -1.7256 -1.9704
O 1.6142 -3.1332 -0.3985
C 0.9801 0.3412 -0.0717
H -0.4291 4.5829 -0.1916
H -1.2186 0.4729 1.6031
H -2.3121 0.4553 0.2043
H -1.2464 -1.9170 0.9977
H -1.2384 -1.4971 -0.7275
H 1.0949 -1.4603 1.1639
H 1.5828 0.4475 -0.9691
H 1.5109 0.7830 0.7766

## O=C(O)[P@@H]CCCO

conformer	shape	relative energy (kJ/mol)
1	O1-C2-O3-H9 1°; O1-C2-P4-C5 36°; C2-P4-C5-C6 51°; P4-C5-C6-C7 59°; C5-C6-C7-O8 52°	0.00
2	O1-C2-O3-H9 0°; O1-C2-P4-C5 27°; C2-P4-C5-C6 -84°; P4-C5-C6-C7 -178°; C5-C6-C7-O8 62°	0.04
3	O1-C2-O3-H9 -1°; O1-C2-P4-C5 -147°; C2-P4-C5-C6 -110°; P4-C5-C6-C7 66°; C5-C6-C7-O8 63°	2.56
4	O1-C2-O3-H9 0°; O1-C2-P4-C5 25°; C2-P4-C5-C6 -84°; P4-C5-C6-C7 179°; C5-C6-C7-O8 178°	3.07
5	O1-C2-O3-H9 -1°; O1-C2-P4-C5 36°; C2-P4-C5-C6 75°; P4-C5-C6-C7 -114°; C5-C6-C7-O8 72°; hydrogen bond O8-H···O1 1.97 Å	5.32

17
O=C(O)[P@@H]CCCO conformer 1, 0.00 kJ/mol
O 2.3359 1.3506 0.0519
C 1.8967 0.6940 0.9618
O 2.6542 -0.1820 1.6577
P 0.1898 0.8508 1.6467
C -0.7231 1.1936 0.0887
C -0.5242 0.2669 -1.1086
C -0.8746 -1.1787 -0.8373
O -2.1882 -1.2173 -0.2918
H 3.5448 -0.1245 1.2838
H -0.0279 -0.5329 1.7863
H -1.7753 1.2171 0.3740
H -0.4468 2.2121 -0.1870
H 0.5092 0.3202 -1.4522
H -1.1551 0.6294 -1.9226
H -0.8266 -1.7444 -1.7710
H -0.1591 -1.6231 -0.1393
H -2.4297 -2.1318 -0.1411

17
O=C(O)[P@@H]CCCO conformer 2, 0.04 kJ/mol
O 2.4769 -0.4029 -0.3383
C 2.1691 -1.2880 0.4186
O 3.0311 -2.2555 0.7967
P 0.5374 -1.4503 1.2765
C -0.5024 -0.5472 0.0580
C -0.4542 0.9588 0.2975
C -1.3376 1.7105 -0.6724
O -2.6788 1.2836 -0.4628
H 3.8679 -2.0651 0.3505
H 0.3251 -2.7731 0.8379
H -0.1876 -0.7812 -0.9589
H -1.5239 -0.9059 0.1886
H -0.7797 1.1825 1.3154
H 0.5693 1.3186 0.1867
H -1.0236 1.4995 -1.6993
H -1.2460 2.7859 -0.4999
H -3.2429 1.7299 -1.0948

17
O=C(O)[P@@H]CCCO conformer 3, 2.56 kJ/mol
O 1.9194 -2.7851 -0.7884
C 1.2535 -1.8497 -0.4378
O 1.0780 -1.5482 0.8786
P 0.2776 -0.7854 -1.5905
C 0.3555 0.8983 -0.8174
C -0.9871 1.3494 -0.2451
C -1.4642 0.5105 0.9278
O -0.5861 0.5875 2.0362
H 1.5637 -2.2236 1.3734
H 1.3569 -0.6734 -2.4842
H 1.1351 0.9409 -0.0583
H 0.6574 1.5717 -1.6206
H -1.7481 1.3200 -1.0289
H -0.8976 2.3847 0.0874
H -2.4307 0.8778 1.2686
H -1.6027 -0.5314 0.6188
H 0.1194 -0.0442 1.8804

17
O=C(O)[P@@H]CCCO conformer 4, 3.07 kJ/mol
O 1.9458 0.3956 -1.2746
C 2.0628 1.2590 -0.4431
O 3.1120 2.1059 -0.4118
P 0.8225 1.6651 0.8711
C -0.0029 0.0223 0.9695
C -1.0765 -0.1204 -0.1056
C -1.7458 -1.4814 -0.0411
O -2.7751 -1.6266 -1.0049
H 3.6838 1.8617 -1.1529
H 1.7492 1.5281 1.9248
H 0.7339 -0.7765 0.8855
H -0.4552 -0.0382 1.9622
H -0.6211 0.0079 -1.0900
H -1.8353 0.6552 0.0105
H -0.9948 -2.2700 -0.1515
H -2.2272 -1.6182 0.9268
H -2.3762 -1.5695 -1.8751

## CC(=O)Nc1ccc(C(=O)O)nc1

conformer	shape	relative energy (kJ/mol)
1	C1-C2-N4-C5 179°; C2-N4-C5-C6 1°; C7-C8-C9-O10 0°; C8-C9-O11-H20 0°; hydrogen bond O11-H···N12 1.99 Å	0.00
2	C1-C2-N4-C5 -178°; C2-N4-C5-C6 -2°; C7-C8-C9-O10 0°; C8-C9-O11-H20 180°	13.26
3	C1-C2-N4-C5 2°; C2-N4-C5-C6 138°; C7-C8-C9-O10 -1°; C8-C9-O11-H20 0°; hydrogen bond O11-H···N12 2.00 Å	15.89
4	C1-C2-N4-C5 177°; C2-N4-C5-C6 1°; C7-C8-C9-O10 180°; C8-C9-O11-H20 180°	17.85
5	C1-C2-N4-C5 -1°; C2-N4-C5-C6 1°; C7-C8-C9-O10 0°; C8-C9-O11-H20 0°; hydrogen bond O11-H···N12 2.01 Å	18.23

## COCC(=O)OCOC(C)=O

conformer	shape	relative energy (kJ/mol)
1	C1-O2-C3-C4 -75°; O2-C3-C4-O5 0°; C3-C4-O6-C7 177°; C4-O6-C7-O8 -84°; O6-C7-O8-C9 -82°	0.00
2	C1-O2-C3-C4 75°; O2-C3-C4-O5 -3°; C3-C4-O6-C7 177°; C4-O6-C7-O8 -176°; O6-C7-O8-C9 81°	3.24
3	C1-O2-C3-C4 -74°; O2-C3-C4-O5 0°; C3-C4-O6-C7 178°; C4-O6-C7-O8 -80°; O6-C7-O8-C9 177°	3.74
4	C1-O2-C3-C4 -76°; O2-C3-C4-O5 173°; C3-C4-O6-C7 -176°; C4-O6-C7-O8 85°; O6-C7-O8-C9 84°	5.05
5	C1-O2-C3-C4 -72°; O2-C3-C4-O5 161°; C3-C4-O6-C7 -174°; C4-O6-C7-O8 165°; O6-C7-O8-C9 -80°	7.56

## CC[C@@H]1CC[C@@H](OC(C)=O)[C@H](C(C)C)C1

conformer	shape	relative energy (kJ/mol)
1	C1-C2-C3-C4 -174°; C5-C6-O7-C8 -85°; C6-O7-C8-C9 177°; C6-C11-C12-C13 174°; C2 on C3 equatorial; O7 on C6 equatorial; C12 on C11 equatorial	0.00
2	C1-C2-C3-C4 -62°; C5-C6-O7-C8 -84°; C6-O7-C8-C9 -179°; C6-C11-C12-C13 172°; C2 on C3 equatorial; O7 on C6 equatorial; C12 on C11 equatorial	0.06
3	C1-C2-C3-C4 64°; C5-C6-O7-C8 -86°; C6-O7-C8-C9 177°; C6-C11-C12-C13 172°; C2 on C3 equatorial; O7 on C6 equatorial; C12 on C11 equatorial	3.64
4	C1-C2-C3-C4 -64°; C5-C6-O7-C8 -85°; C6-O7-C8-C9 179°; C6-C11-C12-C13 85°; C2 on C3 equatorial; O7 on C6 equatorial; C12 on C11 equatorial	3.84
5	C1-C2-C3-C4 -174°; C5-C6-O7-C8 -85°; C6-O7-C8-C9 -180°; C6-C11-C12-C13 85°; C2 on C3 equatorial; O7 on C6 equatorial; C12 on C11 equatorial	3.94

## CC(C)[C@@H]1[C@@H](C)[C@@]2(CCc3ccccc3)CC[C@@H](C)N[C@@H]12

conformer	shape	relative energy (kJ/mol)
1	C1-C2-C4-C5 -64°; C5-C7-C8-C9 87°; C7-C8-C9-C10 -60°; C8-C9-C10-C11 124°	0.00
2	C1-C2-C4-C5 172°; C5-C7-C8-C9 64°; C7-C8-C9-C10 180°; C8-C9-C10-C11 84°	0.16
3	C1-C2-C4-C5 171°; C5-C7-C8-C9 62°; C7-C8-C9-C10 73°; C8-C9-C10-C11 -123°	1.59
4	C1-C2-C4-C5 -65°; C5-C7-C8-C9 68°; C7-C8-C9-C10 -170°; C8-C9-C10-C11 160°	5.18
5	C1-C2-C4-C5 -66°; C5-C7-C8-C9 -73°; C7-C8-C9-C10 66°; C8-C9-C10-C11 -119°	6.16